## Conformers of Cc1cc2c(o1)CNC[C@@H](OC[C@@H]1N[C@H](C(N)=O)CS1)CC2 (calculated, gas phase, atoms numbered as in the SMILES, hydrogens last, ±0.4 kJ/mol)

conformer: shape | ΔE (kJ/mol)
1: C9-C10-O11-C12 -63°; C10-O11-C12-C13 -170°; O11-C12-C13-N14 -178°; N14-C15-C16-N17 142°; C15-C16-N17-H38 -178° | 0.00
2: C9-C10-O11-C12 -82°; C10-O11-C12-C13 175°; O11-C12-C13-N14 62°; N14-C15-C16-N17 27°; C15-C16-N17-H38 -177° | 0.90
3: C9-C10-O11-C12 -177°; C10-O11-C12-C13 77°; O11-C12-C13-N14 41°; N14-C15-C16-N17 26°; C15-C16-N17-H38 174°; hydrogen bond N14-H···O11 2.18 Å | 1.40
4: C9-C10-O11-C12 -156°; C10-O11-C12-C13 -177°; O11-C12-C13-N14 -178°; N14-C15-C16-N17 26°; C15-C16-N17-H38 174° | 2.92
5: C9-C10-O11-C12 -75°; C10-O11-C12-C13 -158°; O11-C12-C13-N14 -179°; N14-C15-C16-N17 24°; C15-C16-N17-H38 6° | 2.95